Calculated acidities of COC(=O)C1CC(CO)CCC1=O (gas phase, 298.15 K, ±2 kJ/mol)

ion formed: atom; deprotonation enthalpy (kJ/mol)
COC(=O)[C-]1CC(CO)CCC1=O: C; 1447
COC(=O)C1CC(CO)C[CH-]C1=O: C; 1505
COC(=O)C1CC(C[O-])CCC1=O: O; 1531